## Computed reaction energies (isolated molecules, 298.15 K, ±4 kJ/mol)

reaction: type; ΔH (kJ/mol)
CC(=O)Nc1cccc(S(=O)(=O)NCCN)c1 + ClCl (chlorine) = CC(=O)Nc1cccc(S(=O)(=O)NCCN)c1Cl + Cl (hydrogen chloride): chlorination of the aromatic ring; -108